**Computed proton affinities (gas phase, 298.15 K, machine-learned potential, ±0.4 kcal/mol)**

COCSCS

ion formed,atom,proton affinity (kcal/mol)
C[OH+]CSCS,O,199.9
COC[SH+]CS,S,196.7
COCSC[SH2+],S,196.3

CN(CCN)C(=O)CF

ion formed,atom,proton affinity (kcal/mol)
CN(CC[NH3+])C(=O)CF,N,229.9

Brc1cnc[nH]1

ion formed,atom,proton affinity (kcal/mol)
Brc1c[nH+]c[nH]1,N,221.4